Bond strengths (calculated, isolated molecules, 298.15 K, ±2 kJ/mol)

CC(=O)N1CCOC(C(N)=O)C1

bond  radicals formed                   bond dissociation enthalpy (kJ/mol)
C-C   [CH3] + NC(=O)C1CN([C]=O)CCO1     365.7
C-N   C[C]=O + NC(=O)C1C[N]CCO1         382.9
C-C   CC(=O)N1C[CH]OCC1 + N[C]=O        367.8
C-N   CC(=O)N1CCOC([C]=O)C1 + [NH2]     429.7
C-H   [CH2]C(=O)N1CCOC(C(N)=O)C1 + [H]  414.7
C-H   CC(=O)N1[CH]COC(C(N)=O)C1 + [H]   403.3
C-H   CC(=O)N1C[CH]OC(C(N)=O)C1 + [H]   408.4
C-H   CC(=O)N1CCO[C](C(N)=O)C1 + [H]    376.6
N-H   CC(=O)N1CCOC(C([NH])=O)C1 + [H]   488.3
C-H   CC(=O)N1[CH]C(C(N)=O)OCC1 + [H]   390.8

CC(=O)N1CCOC(C2CC2)C1

bond  radicals formed                  bond dissociation enthalpy (kJ/mol)
C-C   [CH3] + O=[C]N1CCOC(C2CC2)C1     361.3
C-N   C[C]=O + C1COC(C2CC2)C[N]1       379.1
C-C   CC(=O)N1C[CH]OCC1 + [CH]1CC1     413.8
C-H   [CH2]C(=O)N1CCOC(C2CC2)C1 + [H]  414.6
C-H   CC(=O)N1[CH]COC(C2CC2)C1 + [H]   391.0
C-H   CC(=O)N1C[CH]OC(C2CC2)C1 + [H]   405.8
C-H   CC(=O)N1CCO[C](C2CC2)C1 + [H]    395.7
C-H   CC(=O)N1CCOC([C]2CC2)C1 + [H]    451.0
C-H   CC(=O)N1CCOC(C2[CH]C2)C1 + [H]   457.8
C-H   CC(=O)N1[CH]C(C2CC2)OCC1 + [H]   389.4

CC(=O)N1CCOC(CN)C1

bond  radicals formed                bond dissociation enthalpy (kJ/mol)
C-C   [CH3] + NCC1CN([C]=O)CCO1      361.6
C-N   C[C]=O + NCC1C[N]CCO1          378.6
C-C   CC(=O)N1C[CH]OCC1 + [CH2]N     347.6
C-N   [CH2]C1CN(C(C)=O)CCO1 + [NH2]  364.9
C-H   [CH2]C(=O)N1CCOC(CN)C1 + [H]   415.0
C-H   CC(=O)N1[CH]COC(CN)C1 + [H]    389.1
C-H   CC(=O)N1C[CH]OC(CN)C1 + [H]    407.1
C-H   CC(=O)N1CCO[C](CN)C1 + [H]     402.1
C-H   CC(=O)N1CCOC([CH]N)C1 + [H]    384.8
N-H   CC(=O)N1CCOC(C[NH])C1 + [H]    417.1
C-H   CC(=O)N1[CH]C(CN)OCC1 + [H]    388.4

CC(=O)N1CCOC(CO)C1

bond  radicals formed               bond dissociation enthalpy (kJ/mol)
C-C   [CH3] + O=[C]N1CCOC(CO)C1     362.0
C-N   C[C]=O + OCC1C[N]CCO1         378.0
C-C   CC(=O)N1C[CH]OCC1 + [CH2]O    366.1
C-O   [CH2]C1CN(C(C)=O)CCO1 + [OH]  401.3
C-H   [CH2]C(=O)N1CCOC(CO)C1 + [H]  414.8
C-H   CC(=O)N1[CH]COC(CO)C1 + [H]   389.2
C-H   CC(=O)N1C[CH]OC(CO)C1 + [H]   407.3
C-H   CC(=O)N1CCO[C](CO)C1 + [H]    407.2
C-H   CC(=O)N1CCOC([CH]O)C1 + [H]   398.0
O-H   CC(=O)N1CCOC(C[O])C1 + [H]    444.4
C-H   CC(=O)N1[CH]C(CO)OCC1 + [H]   388.2

CC(=O)N1CCOC(Cc2ccccc2)C1

bond  radicals formed                      bond dissociation enthalpy (kJ/mol)
C-C   [CH3] + O=[C]N1CCOC(Cc2ccccc2)C1     363.3
C-N   C[C]=O + c1ccc(CC2C[N]CCO2)cc1       382.4
C-C   CC(=O)N1C[CH]OCC1 + [CH2]c1ccccc1    329.3
C-C   [CH2]C1CN(C(C)=O)CCO1 + [c]1ccccc1   438.4
C-H   [CH2]C(=O)N1CCOC(Cc2ccccc2)C1 + [H]  414.6
C-H   CC(=O)N1[CH]COC(Cc2ccccc2)C1 + [H]   395.9
C-H   CC(=O)N1C[CH]OC(Cc2ccccc2)C1 + [H]   408.3
C-H   CC(=O)N1CCO[C](Cc2ccccc2)C1 + [H]    401.5
C-H   CC(=O)N1CCOC([CH]c2ccccc2)C1 + [H]   379.3
C-H   CC(=O)N1CCOC(Cc2[c]cccc2)C1 + [H]    470.5
C-H   CC(=O)N1CCOC(Cc2c[c]ccc2)C1 + [H]    471.2
C-H   CC(=O)N1CCOC(Cc2cc[c]cc2)C1 + [H]    472.8
C-H   CC(=O)N1[CH]C(Cc2ccccc2)OCC1 + [H]   389.7

CC(=O)N1CCOC(F)C1

bond  radicals formed              bond dissociation enthalpy (kJ/mol)
C-C   [CH3] + O=[C]N1CCOC(F)C1     366.4
C-N   C[C]=O + FC1C[N]CCO1         382.6
C-F   CC(=O)N1C[CH]OCC1 + [F]      496.8
C-H   [CH2]C(=O)N1CCOC(F)C1 + [H]  416.2
C-H   CC(=O)N1[CH]COC(F)C1 + [H]   394.2
C-H   CC(=O)N1C[CH]OC(F)C1 + [H]   415.4
C-H   CC(=O)N1CCO[C](F)C1 + [H]    418.0
C-H   CC(=O)N1[CH]C(F)OCC1 + [H]   385.6

CC(=O)N1CCOC(N(C)C)C1

bond  radicals formed                  bond dissociation enthalpy (kJ/mol)
C-C   [CH3] + CN(C)C1CN([C]=O)CCO1     361.8
C-N   C[C]=O + CN(C)C1C[N]CCO1         379.0
C-N   CC(=O)N1C[CH]OCC1 + C[N]C        344.2
C-N   C[N]C1CN(C(C)=O)CCO1 + [CH3]     332.0
C-H   [CH2]C(=O)N1CCOC(N(C)C)C1 + [H]  414.7
C-H   CC(=O)N1[CH]COC(N(C)C)C1 + [H]   394.6
C-H   CC(=O)N1C[CH]OC(N(C)C)C1 + [H]   406.8
C-H   CC(=O)N1CCO[C](N(C)C)C1 + [H]    392.6
C-H   [CH2]N(C)C1CN(C(C)=O)CCO1 + [H]  394.0
C-H   CC(=O)N1[CH]C(N(C)C)OCC1 + [H]   383.6

CC(=O)N1CCOC(O)C1

bond  radicals formed              bond dissociation enthalpy (kJ/mol)
C-C   [CH3] + O=[C]N1CCOC(O)C1     366.7
C-N   C[C]=O + OC1C[N]CCO1         385.5
C-O   CC(=O)N1C[CH]OCC1 + [OH]     423.0
C-H   [CH2]C(=O)N1CCOC(O)C1 + [H]  416.6
C-H   CC(=O)N1[CH]COC(O)C1 + [H]   394.9
C-H   CC(=O)N1C[CH]OC(O)C1 + [H]   409.8
C-H   CC(=O)N1CCO[C](O)C1 + [H]    399.7
O-H   CC(=O)N1CCOC([O])C1 + [H]    443.6
C-H   CC(=O)N1[CH]C(O)OCC1 + [H]   391.3